# Enthalpies of isomers (computed, isolated molecules, 298.15 K, ±0.3 kcal/mol)

## C12H12N2O2

isomer: enthalpy above the lowest of these (kcal/mol)
COC/C=N/C(=O)Cc1ccc(C#N)cc1: 0.0
COC/C=N\C(=O)Cc1ccc(C#N)cc1: 0.1

## C10H19N4P

CP(C)[C@H]1C[C@]2([C@@H](N)C#N)NCC[C@@H]2N1: 0.0
CP(C)[C@H]1C[C@]2([C@H](N)C#N)NCC[C@@H]2N1: 2.3
CP(C)[C@H]1C[C@]2([C@H](N)C#N)NCC[C@H]2N1: 17.3
CP(C)[C@H]1C[C@]2([C@@H](N)C#N)NCC[C@H]2N1: 18.0